Computed electron affinities of radicals (isolated molecules, 298.15 K, ±0.02 eV):

radical: anion; electron affinity (eV)
- C1COC2CS[N]C2C1: C1COC2CS[N-]C2C1; 0.793
- CP(C)CC([NH])(O)O: CP(C)CC([NH-])(O)O; 1.892
- CP(C)CC(N)([O])O: CP(C)CC(N)([O-])O; 2.699